**Calculated bond lengths and angles (gas phase, atoms numbered as in the SMILES, hydrogens last)**

**[SiH3][C@@H]1C=C[C@H]([C@H]2CO2)C=C1**

bond: length (Å)
Si1-C2: 1.889
C2-C3: 1.496
C3=C4: 1.335
C4-C5: 1.503
C5-C6: 1.513
C6-C7: 1.461
C7-O8: 1.432
C5-C9: 1.502
C9=C10: 1.335
C10-C2: 1.497
O8-C6: 1.428

angle: value (degrees)
Si1-C2-C3: 109.2
Si1-C2-C10: 109.2
C3-C2-C10: 112.2
C2-C3-C4: 123.2
C3-C4-C5: 123.3
C4-C5-C6: 110.3
C4-C5-C9: 111.8
C6-C5-C9: 110.3
C5-C6-C7: 121.4
C5-C6-O8: 115.9
C7-C6-O8: 59.4
C6-C7-O8: 59.2
C7-O8-C6: 61.4
C5-C9-C10: 123.3

**C=Cc1c(C#N)cc(NN)c2c1CCS2**

bond: length (Å)
C1=C2: 1.337
C2-C3: 1.468
C3:C4: 1.407
C4-C5: 1.434
C5#N6: 1.159
C4:C7: 1.397
C7:C8: 1.390
C8-N9: 1.388
N9-N10: 1.406
C8:C11: 1.401
C11:C12: 1.392
C12-C13: 1.508
C13-C14: 1.526
C14-S15: 1.820
C12:C3: 1.401
S15-C11: 1.756

angle: value (degrees)
C1-C2-C3: 126.6
C2-C3-C4: 119.1
C2-C3-C12: 124.4
C4-C3-C12: 116.5
C3-C4-C5: 119.7
C3-C4-C7: 122.8
C5-C4-C7: 117.5
C4-C5-N6: 179.4
C4-C7-C8: 120.3
C7-C8-N9: 123.3
C7-C8-C11: 117.3
N9-C8-C11: 119.4
C8-N9-N10: 120.1
C8-C11-C12: 122.6

**CC(=O)Cc1cccc(OO)c1**

bond: length (Å)
C1-C2: 1.505
C2=O3: 1.211
C2-C4: 1.520
C4-C5: 1.510
C5:C6: 1.389
C6:C7: 1.394
C7:C8: 1.384
C8:C9: 1.395
C9-O10: 1.375
O10-O11: 1.441
C9:C12: 1.384
C12:C5: 1.399

angle: value (degrees)
C1-C2-O3: 122.4
C1-C2-C4: 116.5
O3-C2-C4: 121.1
C2-C4-C5: 109.6
C4-C5-C6: 121.3
C4-C5-C12: 118.7
C6-C5-C12: 120.1
C5-C6-C7: 120.0
C6-C7-C8: 120.6
C7-C8-C9: 118.8
C8-C9-O10: 113.9
C8-C9-C12: 121.5
O10-C9-C12: 124.6
C9-O10-O11: 110.5

**OCC[C@H]1CSC[C@H](CO)C1**

bond: length (Å)
O1-C2: 1.427
C2-C3: 1.524
C3-C4: 1.526
C4-C5: 1.523
C5-S6: 1.809
S6-C7: 1.813
C7-C8: 1.528
C8-C9: 1.530
C9-O10: 1.417
C8-C11: 1.527
C11-C4: 1.526

angle: value (degrees)
O1-C2-C3: 112.8
C2-C3-C4: 112.6
C3-C4-C5: 111.7
C3-C4-C11: 112.4
C5-C4-C11: 109.9
C4-C5-S6: 111.9
C5-S6-C7: 99.0
S6-C7-C8: 114.4
C7-C8-C9: 111.8
C7-C8-C11: 111.1
C9-C8-C11: 111.7
C8-C9-O10: 113.0
C8-C11-C4: 112.9